## Conformers (calculated, gas phase, atoms numbered as in the SMILES, hydrogens last, ±0.4 kJ/mol)

### COc1ccc(OC[C@H]2C[C@@H]3C[C@]3(O)[C@@H]2CO)c(C)n1

conformer,shape,relative energy (kJ/mol)
1,C1-O2-C3-C4 -179°; C5-C6-O7-C8 2°; C6-O7-C8-C9 177°; O7-C8-C9-C10 177°; C12-C13-O14-H34 149°; hydrogen bond O17-H···O14 2.18 Å,0.00
2,C1-O2-C3-C4 179°; C5-C6-O7-C8 0°; C6-O7-C8-C9 179°; O7-C8-C9-C10 169°; C12-C13-O14-H34 -65°,3.23
3,C1-O2-C3-C4 -180°; C5-C6-O7-C8 0°; C6-O7-C8-C9 -179°; O7-C8-C9-C10 63°; C12-C13-O14-H34 16°; hydrogen bond O17-H···O14 2.12 Å,6.69
4,C1-O2-C3-C4 -179°; C5-C6-O7-C8 -79°; C6-O7-C8-C9 172°; O7-C8-C9-C10 176°; C12-C13-O14-H34 151°; hydrogen bond O17-H···O14 2.18 Å,7.02
5,C1-O2-C3-C4 180°; C5-C6-O7-C8 -4°; C6-O7-C8-C9 -178°; O7-C8-C9-C10 -62°; C12-C13-O14-H34 17°; hydrogen bond O17-H···O14 2.12 Å,7.15

### COc1ccc(OCCNN)cc1

conformer,shape,relative energy (kJ/mol)
1,C1-O2-C3-C4 -179°; C5-C6-O7-C8 -2°; C6-O7-C8-C9 -176°; O7-C8-C9-N10 58°; C8-C9-N10-N11 57°,0.00
2,C1-O2-C3-C4 -179°; C5-C6-O7-C8 0°; C6-O7-C8-C9 -179°; O7-C8-C9-N10 65°; C8-C9-N10-N11 -172°,1.06
3,C1-O2-C3-C4 0°; C5-C6-O7-C8 1°; C6-O7-C8-C9 180°; O7-C8-C9-N10 68°; C8-C9-N10-N11 -68°,4.68
4,C1-O2-C3-C4 -1°; C5-C6-O7-C8 0°; C6-O7-C8-C9 180°; O7-C8-C9-N10 -177°; C8-C9-N10-N11 76°,5.36
5,C1-O2-C3-C4 179°; C5-C6-O7-C8 180°; C6-O7-C8-C9 -177°; O7-C8-C9-N10 73°; C8-C9-N10-N11 75°,8.38

### COc1ccc(Oc2ccc[nH]2)nc1

conformer,shape,relative energy (kJ/mol)
1,C1-O2-C3-C4 -180°; C5-C6-O7-C8 -180°; C6-O7-C8-C9 179°; hydrogen bond N12-H···N13 2.03 Å,0.00
2,C1-O2-C3-C4 0°; C5-C6-O7-C8 -179°; C6-O7-C8-C9 179°; hydrogen bond N12-H···N13 2.04 Å,3.15
3,C1-O2-C3-C4 179°; C5-C6-O7-C8 -179°; C6-O7-C8-C9 1°,8.13
4,C1-O2-C3-C4 1°; C5-C6-O7-C8 177°; C6-O7-C8-C9 22°,11.94